# Computed tautomeric equilibria (gas phase, 298.15 K, ±0.014 eV)

| tautomer A | tautomer B | ΔH (A to B) (eV) | ΔG (A to B) (eV) |
| --- | --- | --- | --- |
| NC1=NC=CC1S | Nc1[nH]ccc1S | -0.324 | -0.337 |
| N=C1NC=CC1S | Nc1[nH]ccc1S | -0.425 | -0.427 |
| N=c1[nH][nH]cc1Cl | Nc1[nH]ncc1Cl | -0.843 | -0.871 |
| Nc1n[nH]cc1Cl | Nc1[nH]ncc1Cl | 0.094 | 0.082 |
| NC1=NN=CC1Cl | Nc1[nH]ncc1Cl | -0.654 | -0.664 |
| N=C1NN=CC1Cl | Nc1[nH]ncc1Cl | -0.624 | -0.633 |